Computed forces (±0.009 eV/Å), one bond to hydrogen stretched or pressed. Atoms in the order of the SMILES, hydrogens last

molecule               bond    relaxed length (Å)  length (Å)  force on H, away from its neighbour (eV/Å)  energy above the relaxed shape (eV)
O/N=C(\O)C[SiH3]       O4–H8   0.96                1.06        -3.38                                       0.18
C=C[C@@H](C#N)OC(C)=O  C1–H10  1.08                1.18        -2.82                                       0.17
OC/N=C\C=C\[C@@H]1CO1  C4–H13  1.09                1.30        -3.94                                       0.53